**Calculated geometry (isolated molecules, Å, at the energy minimum)**

23
C8H10F2O3
C 1.60 -1.11 -0.02
F 4.33 -2.11 0.14
F 3.81 -1.47 -1.89
C -1.44 0.71 -0.01
H -1.05 0.94 -1.00
H -3.74 3.31 0.22
H -0.71 0.01 1.88
C -0.30 0.25 0.89
O 0.69 1.25 1.01
H -0.34 -1.86 0.23
H -3.10 2.57 -1.27
C 2.10 -2.38 -0.56
C -2.15 1.93 0.53
H 2.28 -0.28 0.08
H 3.87 -3.39 -1.33
H -4.13 1.63 -0.21
H 0.26 1.99 1.45
O 1.43 -3.39 -0.72
C 0.32 -1.00 0.35
O -1.75 2.51 1.53
H -2.18 -0.09 -0.14
C -3.36 2.40 -0.22
C 3.57 -2.42 -0.95
SMILES: CC(=O)C[C@H](O)/C=C/C(=O)C(F)F

23
C8H10F2O3
C -0.46 0.97 0.77
C 1.91 -0.55 -0.92
O -0.31 -1.33 -1.34
C 0.52 -0.12 1.17
H -3.25 1.31 0.14
C 1.29 -1.92 -2.97
C 1.75 -0.07 0.32
H -2.56 2.76 0.85
O 0.96 0.05 2.51
H 0.16 -0.03 3.05
H 0.46 -2.44 -3.45
H 2.86 -0.46 -1.42
C -2.89 1.74 1.07
C 0.85 -1.25 -1.67
H 2.60 0.40 0.80
H -3.69 1.75 1.80
H -0.71 0.90 -0.29
O -1.83 0.25 2.59
H -0.00 1.95 0.93
H 0.02 -1.09 1.05
F 2.30 -2.78 -2.73
C -1.74 0.92 1.58
F 1.76 -0.97 -3.82
SMILES: CC(=O)C[C@H](O)/C=C\C(=O)C(F)F

23
C8H11ClO3
C 2.44 -0.92 1.40
H 4.48 -1.22 1.94
O -2.60 2.44 -1.00
H -2.96 0.32 -3.24
C 3.86 -0.45 1.49
O 2.09 -1.99 1.86
C -0.91 0.51 0.20
H -0.88 1.52 0.59
H 0.41 -2.34 0.71
H 4.23 -0.21 0.49
C 1.46 0.01 0.72
O -0.15 -1.73 0.21
H 1.74 0.08 -0.33
H -4.19 0.00 -2.03
H 3.92 0.46 2.08
C -1.74 0.23 -0.80
C -3.55 0.78 -2.45
C 0.01 -0.48 0.83
H -1.80 -0.77 -1.20
Cl -4.57 2.03 -3.15
C -2.62 1.29 -1.37
H -0.24 -0.55 1.90
H 1.57 1.01 1.15
SMILES: CC(=O)C[C@H](O)/C=C/C(=O)CCl

21
C7H10O4
O 1.45 -0.99 -2.49
C -0.36 1.18 0.67
H 2.20 0.04 -0.83
C 0.17 1.49 1.86
O 1.74 0.36 -0.05
H -1.41 1.39 0.50
H -0.24 -3.45 -1.75
H -0.20 -1.47 0.03
H -1.30 -0.65 -1.06
H 0.37 -3.08 -3.38
C -0.24 -0.78 -0.83
H -0.62 2.74 4.64
O 0.01 2.35 4.03
C 0.44 -1.44 -2.00
C -0.69 2.10 2.90
O -1.86 2.35 2.79
H -1.23 -2.50 -2.84
H 1.21 1.31 2.09
C 0.40 0.55 -0.44
C -0.20 -2.70 -2.53
H 0.36 1.21 -1.31
SMILES: CC(=O)C[C@H](O)/C=C/C(=O)O

21
C7H10O3S
C -0.67 -0.12 -0.44
C 1.56 -3.31 -0.79
O -0.37 0.54 -1.65
H -1.62 -0.67 -0.54
S -0.63 4.82 1.18
H 2.56 -2.88 -0.65
H -1.08 0.50 1.63
H 0.21 -1.59 0.89
H 1.37 -0.60 0.04
C 0.58 -2.21 -1.11
C -0.84 0.88 0.65
C -0.86 3.11 1.64
H -0.84 5.27 2.42
C -0.69 2.20 0.48
H 1.29 -3.80 0.14
C 0.42 -1.13 -0.07
O -0.04 -2.19 -2.16
H -0.45 2.62 -0.48
O -1.12 2.76 2.76
H 1.59 -4.03 -1.60
H -0.36 -0.15 -2.32
SMILES: CC(=O)C[C@H](O)/C=C/C(=O)S

27
C11H12O4
O -2.04 -0.24 0.49
O 2.26 0.52 -1.93
H -0.19 -1.30 -0.61
H -2.89 -0.03 0.89
H 3.92 -4.27 -3.12
C 0.33 -0.39 -0.87
H -3.25 3.10 3.97
H -0.65 2.72 1.29
C -2.28 2.97 3.49
H -0.51 1.20 2.14
C 3.20 -3.61 -2.67
C -1.44 1.01 0.21
H 3.97 -1.52 -3.04
H -1.58 2.51 4.18
C 2.07 -3.98 -2.01
H 0.38 1.69 -0.82
C -0.17 0.81 -0.54
O -3.51 1.66 1.92
C 2.11 -1.80 -1.95
H -1.87 3.93 3.20
C 3.23 -2.19 -2.63
H 1.63 -4.93 -1.79
C 1.61 -0.47 -1.60
C -1.17 1.79 1.50
C -2.43 2.10 2.27
O 1.39 -2.90 -1.57
H -2.11 1.62 -0.41
SMILES: CC(=O)C[C@H](O)/C=C/C(=O)c1ccco1